Conformers, computed (gas phase, atoms numbered as in the SMILES, hydrogens last, ±0.1 kcal/mol):

**CC#CCC(=O)OC(=O)COC(C)=O**

conformer	shape	relative energy (kcal/mol)
1	C3-C4-C5-O6 140°; C4-C5-O7-C8 -45°; C5-O7-C8-O9 -15°; O7-C8-C10-O11 10°; C8-C10-O11-C12 -86°	0.00
2	C3-C4-C5-O6 -112°; C4-C5-O7-C8 -164°; C5-O7-C8-O9 -155°; O7-C8-C10-O11 158°; C8-C10-O11-C12 -70°	0.98
3	C3-C4-C5-O6 114°; C4-C5-O7-C8 164°; C5-O7-C8-O9 154°; O7-C8-C10-O11 -158°; C8-C10-O11-C12 70°	0.98
4	C3-C4-C5-O6 16°; C4-C5-O7-C8 -40°; C5-O7-C8-O9 -22°; O7-C8-C10-O11 -25°; C8-C10-O11-C12 -60°	1.08
5	C3-C4-C5-O6 140°; C4-C5-O7-C8 -44°; C5-O7-C8-O9 -17°; O7-C8-C10-O11 15°; C8-C10-O11-C12 69°	1.23

**C=CCC/C=C/C(=C)C**

conformer	shape	relative energy (kcal/mol)
1	C1-C2-C3-C4 117°; C2-C3-C4-C5 178°; C3-C4-C5-C6 117°; C5-C6-C7-C8 -180°	0.00
2	C1-C2-C3-C4 117°; C2-C3-C4-C5 180°; C3-C4-C5-C6 -116°; C5-C6-C7-C8 180°	0.06
3	C1-C2-C3-C4 120°; C2-C3-C4-C5 66°; C3-C4-C5-C6 -117°; C5-C6-C7-C8 -180°	0.07
4	C1-C2-C3-C4 121°; C2-C3-C4-C5 -66°; C3-C4-C5-C6 120°; C5-C6-C7-C8 -180°	0.26
5	C1-C2-C3-C4 -115°; C2-C3-C4-C5 -62°; C3-C4-C5-C6 -114°; C5-C6-C7-C8 179°	0.54

**C=CCC/C=C\C(=C)C**

conformer	shape	relative energy (kcal/mol)
1	C1-C2-C3-C4 120°; C2-C3-C4-C5 66°; C3-C4-C5-C6 -111°; C5-C6-C7-C8 180°	0.00
2	C1-C2-C3-C4 -120°; C2-C3-C4-C5 -177°; C3-C4-C5-C6 -109°; C5-C6-C7-C8 47°	0.17
3	C1-C2-C3-C4 -117°; C2-C3-C4-C5 -176°; C3-C4-C5-C6 -101°; C5-C6-C7-C8 -179°	0.22
4	C1-C2-C3-C4 118°; C2-C3-C4-C5 -178°; C3-C4-C5-C6 -101°; C5-C6-C7-C8 -179°	0.35
5	C1-C2-C3-C4 -120°; C2-C3-C4-C5 65°; C3-C4-C5-C6 -121°; C5-C6-C7-C8 -53°	0.49